Effects of one substituent, calculated (isolated molecules, 298.15 K, ±0.019 eV):

Deprotonation enthalpy:

| substituent | molecule | product | deprotonation enthalpy (eV) |
| --- | --- | --- | --- |
| nitro | O=[N+]([O-])N1CCNCC1 | O=[N+]([O-])N1CC[N-]CC1 | 16.251 |
| cyano | N#CN1CCNCC1 | N#CN1CC[N-]CC1 | 16.292 |
| methylsulfonyl | CS(=O)(=O)N1CCNCC1 | CS(=O)(=O)N1CC[N-]CC1 | 16.391 |
| acetamido | CC(=O)NN1CCNCC1 | CC(=O)NN1CC[N-]CC1 | 16.409 |
| fluoro | FN1CCNCC1 | FN1CC[N-]CC1 | 16.422 |
| acetoxy | CC(=O)ON1CCNCC1 | CC(=O)ON1CC[N-]CC1 | 16.427 |
| formyl | O=CN1CCNCC1 | O=CN1CC[N-]CC1 | 16.442 |
| chloro | ClN1CCNCC1 | ClN1CC[N-]CC1 | 16.519 |
| trifluoromethyl | FC(F)(F)N1CCNCC1 | FC(F)(F)N1CC[N-]CC1 | 16.523 |
| acetyl | CC(=O)N1CCNCC1 | CC(=O)N1CC[N-]CC1 | 16.523 |
| carbamoyl | NC(=O)N1CCNCC1 | NC(=O)N1CC[N-]CC1 | 16.532 |
| carboxy | O=C(O)N1CCNCC1 | O=C(O)N1CC[N-]CC1 | 16.534 |
| ethynyl | C#CN1CCNCC1 | C#CN1CC[N-]CC1 | 16.570 |
| methoxycarbonyl | COC(=O)N1CCNCC1 | COC(=O)N1CC[N-]CC1 | 16.587 |
| phenyl | c1ccc(N2CCNCC2)cc1 | c1ccc(N2CC[N-]CC2)cc1 | 16.602 |
| vinyl | C=CN1CCNCC1 | C=CN1CC[N-]CC1 | 16.662 |
| mercapto | SN1CCNCC1 | SN1CC[N-]CC1 | 16.666 |
| methylthio | CSN1CCNCC1 | CSN1CC[N-]CC1 | 16.693 |
| hydroxymethyl | OCN1CCNCC1 | OCN1CC[N-]CC1 | 16.736 |
| hydroxy | ON1CCNCC1 | ON1CC[N-]CC1 | 16.742 |
| methoxy | CON1CCNCC1 | CON1CC[N-]CC1 | 16.746 |
| aminomethyl | NCN1CCNCC1 | NCN1CC[N-]CC1 | 16.776 |
| benzyl | c1ccc(CN2CCNCC2)cc1 | c1ccc(CN2CC[N-]CC2)cc1 | 16.778 |
| amino | NN1CCNCC1 | NN1CC[N-]CC1 | 16.788 |
| dimethylamino | CN(C)N1CCNCC1 | CN(C)N1CC[N-]CC1 | 16.838 |
| cyclopropyl | C1CN(C2CC2)CCN1 | C1CN(C2CC2)CC[N-]1 | 16.855 |
| methyl | CN1CCNCC1 | CN1CC[N-]CC1 | 16.868 |
| ethyl | CCN1CCNCC1 | CCN1CC[N-]CC1 | 16.873 |
| isopropyl | CC(C)N1CCNCC1 | CC(C)N1CC[N-]CC1 | 16.889 |
| tert-butyl | CC(C)(C)N1CCNCC1 | CC(C)(C)N1CC[N-]CC1 | 16.896 |

Hydrogenation of the C=O bond with [H][H]:

| substituent | molecule | product | reaction enthalpy (eV) |
| --- | --- | --- | --- |
| fluoro | O=C1CCCC1F | OC1CCCC1F | -0.779 |
| trifluoromethoxy | O=C1CCCC1OC(F)(F)F | OC1CCCC1OC(F)(F)F | -0.751 |
| dimethylamino | CN(C)C1CCCC1=O | CN(C)C1CCCC1O | -0.728 |
| phenoxy | O=C1CCCC1Oc1ccccc1 | OC1CCCC1Oc1ccccc1 | -0.715 |
| cyano | N#CC1CCCC1=O | N#CC1CCCC1O | -0.703 |
| trifluoromethyl | O=C1CCCC1C(F)(F)F | OC1CCCC1C(F)(F)F | -0.686 |
| bromo | O=C1CCCC1Br | OC1CCCC1Br | -0.678 |
| methoxy | COC1CCCC1=O | COC1CCCC1O | -0.676 |
| ethynyl | C#CC1CCCC1=O | C#CC1CCCC1O | -0.668 |
| methoxycarbonyl | COC(=O)C1CCCC1=O | COC(=O)C1CCCC1O | -0.660 |
| propynyl | CC#CC1CCCC1=O | CC#CC1CCCC1O | -0.658 |
| methylsulfonyl | CS(=O)(=O)C1CCCC1=O | CS(=O)(=O)C1CCCC1O | -0.654 |
| amino | NC1CCCC1=O | NC1CCCC1O | -0.627 |
| 2-furyl | O=C1CCCC1c1ccco1 | OC1CCCC1c1ccco1 | -0.620 |
| mercapto | O=C1CCCC1S | OC1CCCC1S | -0.618 |
| phenyl | O=C1CCCC1c1ccccc1 | OC1CCCC1c1ccccc1 | -0.598 |
| 4-methylphenyl | Cc1ccc(C2CCCC2=O)cc1 | Cc1ccc(C2CCCC2O)cc1 | -0.590 |
| 4-chlorophenyl | O=C1CCCC1c1ccc(Cl)cc1 | OC1CCCC1c1ccc(Cl)cc1 | -0.590 |
| 4-fluorophenyl | O=C1CCCC1c1ccc(F)cc1 | OC1CCCC1c1ccc(F)cc1 | -0.589 |
| 4-cyanophenyl | N#Cc1ccc(C2CCCC2=O)cc1 | N#Cc1ccc(C2CCCC2O)cc1 | -0.581 |
| 4-nitrophenyl | O=C1CCCC1c1ccc([N+](=O)[O-])cc1 | O=[N+]([O-])c1ccc(C2CCCC2O)cc1 | -0.580 |
| difluoromethyl | O=C1CCCC1C(F)F | OC1CCCC1C(F)F | -0.574 |
| 4-pyridyl | O=C1CCCC1c1ccncc1 | OC1CCCC1c1ccncc1 | -0.572 |
| aminomethyl | NCC1CCCC1=O | NCC1CCCC1O | -0.571 |
| hydroxy | O=C1CCCC1O | OC1CCCC1O | -0.569 |
| methoxymethyl | COCC1CCCC1=O | COCC1CCCC1O | -0.565 |
| cyanomethyl | N#CCC1CCCC1=O | N#CCC1CCCC1O | -0.556 |
| carboxymethyl | O=C(O)CC1CCCC1=O | O=C(O)CC1CCCC1O | -0.555 |
| fluoromethyl | O=C1CCCC1CF | OC1CCCC1CF | -0.539 |
| allyl | C=CCC1CCCC1=O | C=CCC1CCCC1O | -0.515 |
| benzyl | O=C1CCCC1Cc1ccccc1 | OC1CCCC1Cc1ccccc1 | -0.513 |
| dimethylphosphino | CP(C)C1CCCC1=O | CP(C)C1CCCC1O | -0.507 |
| isopropyl | CC(C)C1CCCC1=O | CC(C)C1CCCC1O | -0.506 |
| H | O=C1CCCC1 (cyclopentanone) | OC1CCCC1 | -0.502 |
| tert-butyl | CC(C)(C)C1CCCC1=O | CC(C)(C)C1CCCC1O | -0.497 |
| methyl | CC1CCCC1=O | CC1CCCC1O | -0.489 |
| ethyl | CCC1CCCC1=O | CCC1CCCC1O | -0.488 |
| silyl | O=C1CCCC1[SiH3] | OC1CCCC1[SiH3] | -0.452 |
| dihydroxyboryl | O=C1CCCC1B(O)O | OB(O)C1CCCC1O | -0.399 |
| trimethylsilyl | C[Si](C)(C)C1CCCC1=O | C[Si](C)(C)C1CCCC1O | -0.399 |

Proton affinity:

| substituent | molecule | product | proton affinity (eV) |
| --- | --- | --- | --- |
| cyano | N#Cc1ncccc1CN | N#Cc1[nH+]cccc1CN | 9.298 |
| nitrooxy | NCc1cccnc1O[N+](=O)[O-] | NCc1ccc[nH+]c1O[N+](=O)[O-] | 9.528 |
| chloro | NCc1cccnc1Cl | NCc1ccc[nH+]c1Cl | 9.583 |
| cyanomethyl | N#CCc1ncccc1CN | N#CCc1[nH+]cccc1CN | 9.689 |
| formyl | NCc1cccnc1C=O | NCc1ccc[nH+]c1C=O | 9.689 |
| methoxy | COc1ncccc1CN | COc1[nH+]cccc1CN | 9.713 |
| azidocarbonyl | [N-]=[N+]=NC(=O)c1ncccc1CN | [N-]=[N+]=NC(=O)c1[nH+]cccc1CN | 9.810 |
| nitroamino | NCc1cccnc1N[N+](=O)[O-] | NCc1ccc[nH+]c1N[N+](=O)[O-] | 9.850 |
| H | NCc1cccnc1 (3-aminomethylpyridine) | NCc1ccc[nH+]c1 | 9.906 |
| dimethylphosphoryl | CP(C)(=O)c1ncccc1CN | CP(C)(=O)c1[nH+]cccc1CN | 9.990 |
| ethyl | CCc1ncccc1CN | CCc1[nH+]cccc1CN | 10.095 |
| dimethylamino | CN(C)c1ncccc1CN | CN(C)c1[nH+]cccc1CN | 10.124 |
| phenyl | NCc1cccnc1-c1ccccc1 | NCc1ccc[nH+]c1-c1ccccc1 | 10.126 |
| tert-butyl | CC(C)(C)c1ncccc1CN | CC(C)(C)c1[nH+]cccc1CN | 10.170 |